**Bond lengths and angles, calculated (isolated molecules, atoms numbered as in the SMILES, hydrogens last)**

**C=CC[C@@H]1NC(=O)[C@H]1C(F)(F)F**

| bond | length (Å) |
| --- | --- |
| C1=C2 | 1.332 |
| C2-C3 | 1.497 |
| C3-C4 | 1.518 |
| C4-N5 | 1.465 |
| N5-C6 | 1.364 |
| C6=O7 | 1.198 |
| C6-C8 | 1.550 |
| C8-C9 | 1.500 |
| C9-F10 | 1.331 |
| C9-F11 | 1.343 |
| C9-F12 | 1.338 |
| C8-C4 | 1.548 |

| angle | value (degrees) |
| --- | --- |
| C1-C2-C3 | 124.0 |
| C2-C3-C4 | 111.0 |
| C3-C4-N5 | 114.7 |
| C3-C4-C8 | 116.4 |
| N5-C4-C8 | 87.1 |
| C4-N5-C6 | 96.4 |
| N5-C6-O7 | 133.9 |
| N5-C6-C8 | 90.7 |
| O7-C6-C8 | 135.4 |
| C6-C8-C9 | 115.7 |
| C6-C8-C4 | 85.8 |
| C9-C8-C4 | 115.9 |
| C8-C9-F10 | 111.7 |
| C8-C9-F11 | 110.7 |

**CC(=O)[C@@]12C[C@@H](S)SC[C@@H]1C[C@H](OCCO)[C@H](C(=O)CB(O)O)N2**

| bond | length (Å) |
| --- | --- |
| C1-C2 | 1.510 |
| C2=O3 | 1.212 |
| C2-C4 | 1.546 |
| C4-C5 | 1.542 |
| C5-C6 | 1.520 |
| C6-S7 | 1.806 |
| C6-S8 | 1.805 |
| S8-C9 | 1.806 |
| C9-C10 | 1.526 |
| C10-C11 | 1.533 |
| C11-C12 | 1.528 |
| C12-O13 | 1.419 |
| O13-C14 | 1.415 |
| C14-C15 | 1.514 |
| C15-O16 | 1.416 |
| C12-C17 | 1.524 |
| C17-C18 | 1.519 |
| C18=O19 | 1.217 |
| C18-C20 | 1.501 |
| C20-B21 | 1.588 |
| B21-O22 | 1.353 |
| B21-O23 | 1.366 |
| C17-N24 | 1.448 |
| C10-C4 | 1.541 |
| N24-C4 | 1.450 |

| angle | value (degrees) |
| --- | --- |
| C1-C2-O3 | 120.8 |
| C1-C2-C4 | 119.2 |
| O3-C2-C4 | 119.9 |
| C2-C4-C5 | 104.0 |
| C2-C4-C10 | 111.2 |
| C2-C4-N24 | 112.7 |
| C5-C4-C10 | 113.5 |
| C5-C4-N24 | 107.8 |
| C10-C4-N24 | 107.6 |
| C4-C5-C6 | 114.5 |
| C5-C6-S7 | 112.0 |
| C5-C6-S8 | 111.1 |
| S7-C6-S8 | 109.3 |
| C6-S8-C9 | 96.2 |